Distorted molecules, calculated positions (Å), displacements from the relaxed shape (Å), forces (kJ/mol/Å, ±0.9) and work on the way back, half of force times distance (kJ/mol). Atoms in the order of the SMILES, hydrogens last

N#Cc1ccc(/C=N/C(=O)CN)cc1:

23
positions, displacements, forces, work
N -4.727 -2.765 -3.259 -0.080 -0.057 -0.060 588.6 424.3 447.0 49.0
C -3.848 -2.131 -2.592 0.000 0.000 0.000 -578.2 -417.1 -439.3 0.0
C -2.857 -1.416 -1.840 0.000 0.000 0.000 -15.2 -6.7 -10.2 0.0
C -1.789 -2.111 -1.261 0.000 0.000 0.000 8.7 -6.7 5.2 0.0
C -0.834 -1.422 -0.537 0.000 0.000 0.000 -2.9 -2.3 -2.8 0.0
C -0.937 -0.036 -0.384 0.000 0.000 0.000 0.9 0.3 0.6 0.0
C 0.059 0.716 0.384 0.000 0.000 0.000 1.3 -0.6 1.4 0.0
N 1.056 0.149 0.943 0.000 0.000 0.000 -0.5 1.4 0.1 0.0
C 1.910 1.004 1.688 0.000 0.000 0.000 0.4 -2.1 -1.7 0.0
O 1.500 1.873 2.419 0.000 0.000 0.000 -0.5 0.7 -0.2 0.0
C 3.376 0.662 1.523 0.000 0.000 0.000 -2.5 1.1 2.6 0.0
N 4.303 1.547 2.187 0.000 0.000 0.000 1.0 1.7 0.0 0.0
C -2.004 0.650 -0.963 0.000 0.000 0.000 -1.3 -0.6 -1.6 0.0
C -2.967 -0.034 -1.691 0.000 0.000 0.000 2.2 5.4 2.1 0.0
H -1.721 -3.182 -1.386 0.000 0.000 0.000 -0.2 1.9 -0.1 0.0
H 0.000 -1.937 -0.084 0.000 0.000 0.000 0.0 -0.1 0.0 0.0
H -0.092 1.795 0.465 0.000 0.000 0.000 0.2 0.8 0.1 0.0
H 3.502 -0.358 1.891 0.000 0.000 0.000 0.1 -1.4 0.1 0.0
H 3.595 0.617 0.456 0.000 0.000 0.000 0.3 0.1 -2.4 0.0
H 4.045 1.637 3.161 0.000 0.000 0.000 0.1 -0.4 0.0 0.0
H 4.224 2.479 1.800 0.000 0.000 0.000 0.3 -0.5 0.5 0.0
H -2.079 1.722 -0.841 0.000 0.000 0.000 -0.6 -0.2 -0.2 0.0
H -3.795 0.490 -2.143 0.000 0.000 0.000 -2.3 1.0 -1.1 0.0

Sum of the work: 49.0 kJ/mol. Energy above the relaxed shape: 55.8 kJ/mol

C[S@@](=O)C[C@H](O)[C@@H](O)C(F)F:

21
positions, displacements, forces, work
C -2.297 -0.369 1.920 -0.037 0.080 -0.013 236.2 -275.3 88.0 16.0
S -2.204 0.898 0.755 0.102 0.018 0.025 -198.0 266.6 -40.2 8.2
O -1.533 2.146 1.386 0.015 0.130 0.046 20.5 -219.7 -92.4 16.3
C -1.202 0.130 -0.518 0.009 -0.012 -0.007 76.6 -319.2 478.6 -0.6
C 0.209 0.123 -0.021 -0.046 -0.044 0.076 308.6 308.1 -537.2 34.3
O 0.830 1.558 -0.023 0.095 0.064 -0.028 -445.1 -141.6 336.3 30.4
C 1.129 -0.427 -1.241 0.007 0.060 -0.073 -191.1 -517.9 578.2 37.3
O 0.990 0.272 -2.307 -0.123 -0.007 0.039 15.8 277.4 -372.5 9.2
C 2.521 -0.688 -0.672 -0.025 -0.029 -0.002 -16.7 -56.4 -395.8 -1.4
F 2.545 -1.513 0.304 0.009 -0.078 -0.147 -82.8 -126.3 312.5 18.4
F 3.374 -1.305 -1.572 0.098 0.010 0.029 -40.8 26.7 -92.0 3.2
H -1.265 -0.793 2.202 -0.032 -0.130 -0.019 -121.5 86.6 -20.8 3.5
H -2.771 -0.048 2.823 0.049 0.048 0.028 -34.9 44.2 32.0 -0.7
H -2.804 -1.269 1.529 -0.061 0.059 0.019 -18.1 69.1 -14.9 -2.4
H -1.540 -0.942 -0.643 0.029 -0.068 0.046 11.0 92.8 51.3 1.8
H -1.389 0.537 -1.388 -0.043 -0.190 0.032 -51.8 259.9 -410.7 30.1
H 0.309 -0.380 0.865 -0.087 -0.009 0.020 60.5 -96.3 213.8 0.1
H 0.059 1.892 0.679 -0.052 -0.078 0.097 256.6 27.7 -197.6 17.3
H 0.646 -1.469 -1.315 -0.098 0.013 0.098 84.2 99.0 -81.9 7.5
H 1.231 1.212 -2.178 0.065 0.012 -0.116 -23.2 -74.9 27.2 2.8
H 2.949 0.217 -0.529 -0.090 -0.065 -0.094 153.9 269.4 138.1 22.2

Sum of the work: 253.4 kJ/mol. Energy above the relaxed shape: 255.2 kJ/mol

Nc1ccc(/C=C\[C@@H](O)F)cc1:

22
positions, displacements, forces, work
N 2.408 2.524 -1.747 0.004 -0.004 -0.023 -51.7 0.1 170.8 2.1
C 1.645 1.445 -1.292 0.002 0.004 0.004 -31.0 -39.9 -87.1 0.3
C 0.945 0.626 -2.201 -0.011 -0.020 0.016 156.3 212.3 -83.7 3.7
C 0.171 -0.384 -1.800 0.014 0.014 -0.018 -132.0 -200.8 77.0 3.0
C 0.019 -0.686 -0.426 0.026 -0.010 -0.006 -37.9 6.1 30.1 0.6
C -0.895 -1.805 -0.041 -0.018 -0.018 -0.023 123.6 244.2 105.9 4.5
C -1.631 -1.877 1.061 0.028 -0.011 -0.005 -27.8 58.5 35.1 0.8
C -1.854 -0.788 2.046 0.010 -0.011 -0.013 26.1 113.6 7.3 0.5
O -3.129 -0.916 2.559 0.017 -0.022 0.000 -41.0 96.1 53.4 1.4
F -0.964 -0.883 3.124 -0.006 0.024 0.006 19.7 -14.9 -5.2 0.3
C 0.718 0.118 0.506 0.016 0.006 0.013 -58.9 -56.2 -211.5 2.0
C 1.512 1.154 0.045 0.000 0.000 -0.018 16.4 15.4 51.1 0.5
H 2.757 2.455 -2.656 0.006 0.005 0.010 42.9 -22.9 -136.9 0.6
H 3.132 2.775 -1.095 0.002 -0.031 -0.010 5.6 15.1 -4.3 0.2
H 1.071 0.863 -3.249 0.019 0.013 0.027 -12.5 -12.2 -14.3 0.4
H -0.347 -0.999 -2.549 0.015 0.007 -0.038 20.4 27.0 42.0 0.6
H -0.873 -2.610 -0.673 0.019 0.021 0.024 -11.9 -184.0 -148.2 3.8
H -2.229 -2.727 1.256 0.015 0.031 0.009 -40.9 -81.0 9.3 1.5
H -1.661 0.234 1.636 0.014 0.023 -0.005 -22.3 -78.3 13.3 1.1
H -3.325 -0.126 3.121 0.006 0.003 0.014 32.5 -105.9 -76.7 0.6
H 0.650 -0.095 1.527 -0.001 0.019 -0.022 -0.4 -22.8 128.5 1.6
H 2.056 1.745 0.749 0.000 0.001 -0.040 25.1 30.7 44.0 0.9

Sum of the work: 30.9 kJ/mol. Energy above the relaxed shape: 30.3 kJ/mol

C=CC[C@@H]1C(=O)NC(=O)[C@@H]1N(C)C:

27
positions, displacements, forces, work
C 3.362 -1.581 -0.517 -0.029 -0.014 -0.007 290.7 -192.2 45.2 3.0
C 2.267 -0.924 -0.610 0.006 -0.050 0.033 -298.9 385.4 -110.4 12.4
C 0.849 -1.445 -0.566 -0.044 0.029 -0.027 262.3 -127.3 360.4 12.5
C 0.127 -0.964 0.703 -0.031 -0.001 0.011 115.7 20.1 -201.6 2.9
C -1.170 -1.640 0.948 0.004 0.001 -0.014 24.4 -104.1 60.5 0.4
O -1.566 -2.776 0.776 -0.075 0.004 0.040 48.6 50.6 -35.1 2.4
N -1.861 -0.703 1.622 0.123 -0.007 0.042 -497.9 -8.2 154.5 27.3
C -1.495 0.629 1.562 -0.032 0.044 -0.017 479.2 -585.3 -294.0 18.0
O -1.979 1.508 2.082 0.020 -0.045 0.024 -344.5 556.4 296.2 12.4
C -0.193 0.526 0.746 -0.032 -0.015 -0.021 170.8 170.7 96.7 5.0
N -0.249 1.169 -0.529 0.068 -0.007 0.006 -272.1 -130.9 -171.3 9.3
C -1.580 0.731 -1.244 -0.049 -0.057 -0.003 277.4 359.1 73.0 17.1
C -0.293 2.585 -0.446 -0.059 -0.045 -0.001 261.2 302.7 14.8 14.5
H 3.362 -2.664 -0.361 -0.014 -0.029 -0.029 12.6 32.7 -4.9 0.5
H 4.329 -1.064 -0.566 -0.027 0.024 0.016 -44.1 -40.0 0.8 -0.1
H 2.341 0.194 -0.816 0.042 0.000 0.012 -14.1 -136.0 37.8 0.1
H 0.338 -1.279 -1.415 0.018 -0.041 0.021 -166.8 72.3 -278.7 5.9
H 0.962 -2.517 -0.406 0.003 0.044 0.062 -28.6 -24.4 -29.3 1.5
H 0.819 -1.147 1.508 0.053 0.059 -0.062 -6.2 -37.2 55.0 3.0
H -2.843 -0.938 1.920 0.059 -0.024 -0.016 144.7 24.8 -22.5 -4.2
H 0.638 1.086 1.256 0.026 -0.001 -0.048 -76.3 -57.8 5.4 1.1
H -1.610 -0.276 -1.261 -0.001 0.020 0.050 -21.8 -310.4 -36.3 4.0
H -2.435 1.154 -0.754 0.009 -0.017 0.009 -52.8 23.6 35.7 0.3
H -1.438 1.196 -2.199 0.047 0.011 0.053 -43.0 -21.5 -69.7 3.0
H 0.715 2.984 0.031 0.008 0.074 0.004 -178.2 -90.0 -53.8 4.2
H -1.105 3.039 0.166 -0.046 -0.030 0.039 20.7 -35.1 -49.5 0.9
H -0.210 3.095 -1.471 0.038 0.057 -0.017 -63.2 -98.1 120.8 5.0

Sum of the work: 162.5 kJ/mol. Energy above the relaxed shape: 162.3 kJ/mol

NC[C@@H](O)[C@H](O)CC(=O)O:

21
positions, displacements, forces, work
N 2.793 -0.692 0.968 0.000 0.000 0.000 -2.3 0.0 0.6 0.0
C 1.606 -1.171 0.257 0.000 0.000 0.000 -2.0 -0.6 1.4 0.0
C 0.615 -0.023 0.156 0.000 0.000 0.000 -1.6 3.4 8.4 0.0
O 1.273 1.127 -0.358 0.000 0.000 0.000 -2.6 -0.1 9.0 0.0
C -0.528 -0.336 -0.801 0.000 0.000 0.000 87.6 77.1 -67.9 0.0
O 0.043 -0.355 -2.134 0.074 0.088 -0.012 -627.5 -702.5 136.8 54.9
C -1.621 0.723 -0.740 0.000 0.000 0.000 2.2 -5.8 -4.4 0.0
C -2.423 0.669 0.526 0.000 0.000 0.000 -1.8 -2.0 -0.2 0.0
O -2.319 -0.160 1.395 0.000 0.000 0.000 1.0 -1.0 -1.3 0.0
O -3.320 1.672 0.592 0.000 0.000 0.000 -0.3 -0.5 1.8 0.0
H 2.635 -0.683 1.967 0.000 0.000 0.000 0.5 0.2 -1.1 0.0
H 3.586 -1.292 0.797 0.000 0.000 0.000 1.0 -0.9 0.3 0.0
H 1.903 -1.462 -0.749 0.000 0.000 0.000 0.8 0.3 -1.0 0.0
H 1.119 -2.028 0.731 0.000 0.000 0.000 0.9 0.1 0.7 0.0
H 0.205 0.190 1.148 0.000 0.000 0.000 1.6 0.1 3.8 0.0
H 2.171 1.072 -0.004 0.000 0.000 0.000 1.1 0.4 2.4 0.0
H -0.952 -1.304 -0.540 0.000 0.000 0.000 12.8 -9.4 -39.8 0.0
H 0.590 0.288 -2.223 0.000 0.000 0.000 527.7 640.1 -45.8 0.0
H -2.306 0.579 -1.575 0.000 0.000 0.000 -1.8 1.1 -1.8 0.0
H -1.198 1.722 -0.847 0.000 0.000 0.000 1.6 -0.5 0.0 0.0
H -3.799 1.552 1.422 0.000 0.000 0.000 1.0 0.5 -1.9 0.0

Sum of the work: 54.9 kJ/mol. Energy above the relaxed shape: 48.4 kJ/mol